## Proton affinities, computed (gas phase, 298.15 K, machine-learned potential, ±0.5 kcal/mol)

### C[Si](C)(C)CC(CO)CC(=O)O

ion formed: atom, proton affinity (kcal/mol)
C[Si](C)(C)CC(CO)CC(O)=[OH+]: O, 212.9

### CC(=O)CC(Cl)Cl

CC(=[OH+])CC(Cl)Cl: O, 189.3

### CS(=O)(=O)c1ccc(Br)cc1

CS(=O)(=[OH+])c1ccc(Br)cc1: O, 195.2

### CCc1nc(C2CC2)co1

CCc1[nH+]c(C2CC2)co1: N, 222.3

### O=C1OC(C(F)(F)F)CC1S

[OH+]=C1OC(C(F)(F)F)CC1S: O, 191.1
O=C1OC(C(F)(F)F)CC1[SH2+]: S, 179.3

### Nc1ccc(C2NC(=O)C2c2cccs2)cc1

Nc1ccc(C2NC(=[OH+])C2c2cccs2)cc1: O, 212.9
[NH3+]c1ccc(C2NC(=O)C2c2cccs2)cc1: N, 209.8

### CC(=O)OC(Cc1ccccc1)B(O)O

CC(=[OH+])OC(Cc1ccccc1)B(O)O: O, 206.3
CC(=O)[OH+]C(Cc1ccccc1)B(O)O: O, 191.0

### SC1CCC(C2CC2)C1

[SH2+]C1CCC(C2CC2)C1: S, 195.0

### C#Cn1cnc(CC)n1

C#Cn1c[nH+]c(CC)n1: N, 214.8
C#Cn1cnc(CC)[nH+]1: N, 207.0

### FC(Cc1ccco1)C1CO1

FC(Cc1ccco1)C1C[OH+]1: O, 197.2

### CNC1NCCCS1

CNC1[NH2+]CCCS1: N, 226.8
C[NH2+]C1NCCCS1: N, 225.8

### CSC1CSSC1

CSC1CS[SH+]C1: S, 202.1
C[SH+]C1CSSC1: S, 201.5